# Bonds broken and formed (calculated, gas phase, 298.15 K, bond dissociation enthalpies in kJ/mol, ±1.8 kJ/mol)

COCP + Br → PCBr + CO
Broken: C-O in COCP 331.9, Br-H in Br 364.7
Formed: C-Br in PCBr 273.6, O-H in CO 438.1
ΔH = 696.6 - 711.7 = -15.1 kJ/mol

CC=NCCC + OO → CCCN=C(C)O + O
Broken: C-H in CC=NCCC 404.9, O-O in OO 209.5
Formed: C-O in CCCN=C(C)O 440.3, H-O in O 496.4
ΔH = 614.4 - 936.7 = -322.3 kJ/mol